**Geometry and vibrations (computed, gas phase, Å, at the energy minimum)**

**NS(=O)(=O)CN/C=C/c1ccccn1, C8H11N3O2S**

Harmonic vibrations (cm^-1): 28, 33, 48, 83, 112, 183, 214, 235, 262, 275, 331, 340, 397, 408, 427, 484, 497, 525, 543, 586, 625, 659, 665, 740, 752, 782, 840, 879, 896, 903, 940, 981, 988, 1007, 1008, 1069, 1074, 1106, 1130, 1164, 1173, 1207, 1212, 1274, 1301, 1323, 1331, 1342, 1352, 1408, 1456, 1463, 1508, 1527, 1586, 1610, 1638, 1710, 3079, 3149, 3163, 3167, 3184, 3198, 3198, 3214, 3544, 3582, 3665
Zero-point energy: 122.6 kcal/mol
Entropy at 298.15 K (vibrations below 60 cm^-1 counted as 60): 485.8 J/(mol K)
Rotational constants (GHz): 1.704, 0.246, 0.238

25
C8H11N3O2S
N -0.3548 -2.8968 -0.1555
S 1.1400 -3.4215 -0.5670
O 1.3661 -3.1208 -1.9473
O 1.2922 -4.7413 -0.0424
C 2.2196 -2.3291 0.3678
N 2.1822 -0.9781 -0.0918
C 1.1009 -0.1809 0.2398
C 0.6543 0.8529 -0.4903
C -0.4441 1.7066 -0.0477
C -0.8559 2.7847 -0.8397
C -1.9062 3.5807 -0.4133
C -2.5237 3.2830 0.7943
C -2.0496 2.1932 1.5157
N -1.0416 1.4179 1.1217
H -0.9192 -3.6336 0.2396
H -0.8103 -2.3716 -0.8867
H 1.9222 -2.3985 1.4116
H 3.2133 -2.7567 0.2432
H 2.5131 -0.8696 -1.0386
H 0.6265 -0.4121 1.1842
H 1.1128 1.0876 -1.4436
H -0.3508 2.9855 -1.7743
H -2.2366 4.4179 -1.0119
H -3.3463 3.8726 1.1702
H -2.5042 1.9281 2.4622

**CC(C)(CC(=O)O)C(F)(F)F, C6H9F3O2**

Harmonic vibrations (cm^-1): 38, 79, 98, 141, 220, 234, 253, 262, 314, 326, 329, 352, 437, 479, 525, 574, 586, 609, 658, 694, 774, 850, 922, 929, 974, 1020, 1045, 1137, 1158, 1183, 1202, 1217, 1281, 1314, 1323, 1352, 1408, 1423, 1438, 1466, 1498, 1511, 1525, 1528, 1819, 3055, 3057, 3061, 3104, 3131, 3133, 3157, 3159, 3774
Zero-point energy: 96.0 kcal/mol
Entropy at 298.15 K (vibrations below 60 cm^-1 counted as 60): 435.5 J/(mol K)
Rotational constants (GHz): 1.962, 0.692, 0.640

20
C6H9F3O2
C 0.3722 -1.5907 -0.3455
C 0.4405 -0.1722 0.2210
C -0.0611 -0.1393 1.6649
C -0.3162 0.8251 -0.6625
C -1.7940 0.5792 -0.8078
O -2.4472 -0.2984 -0.3081
O -2.3403 1.5138 -1.6126
C 1.8990 0.2722 0.2148
F 2.0492 1.5140 0.7002
F 2.6701 -0.5300 0.9563
F 2.4193 0.2777 -1.0219
H 0.7321 -1.6225 -1.3728
H 0.9797 -2.2670 0.2527
H -0.6568 -1.9368 -0.3225
H 0.5452 -0.7900 2.2919
H -0.0195 0.8694 2.0737
H -1.0891 -0.4877 1.6950
H -0.2029 1.8400 -0.2777
H 0.1012 0.8366 -1.6705
H -3.2815 1.3067 -1.6686

**OC(O)(F)[C@@]1(Br)CCCOC1, C6H10BrFO3**

Harmonic vibrations (cm^-1): 81, 110, 164, 170, 210, 268, 289, 308, 313, 327, 392, 409, 442, 477, 519, 543, 583, 611, 692, 827, 880, 885, 936, 949, 992, 1033, 1062, 1078, 1144, 1153, 1166, 1186, 1212, 1236, 1276, 1310, 1338, 1361, 1363, 1388, 1404, 1421, 1462, 1485, 1491, 1498, 1512, 2984, 3012, 3046, 3055, 3104, 3118, 3122, 3136, 3774, 3811
Zero-point energy: 104.5 kcal/mol
Entropy at 298.15 K (vibrations below 60 cm^-1 counted as 60): 425.5 J/(mol K)
Rotational constants (GHz): 1.024, 0.786, 0.593

21
C6H10BrFO3
O -1.3710 -0.9292 2.4310
C -1.4954 -0.3049 1.2153
O -1.6678 1.0327 1.4323
F -2.6179 -0.8068 0.5865
C -0.2935 -0.4885 0.2769
Br -0.0370 -2.4261 0.0683
C -0.5392 0.1371 -1.0900
C 0.7267 0.1169 -1.9383
C 1.8930 0.6862 -1.1526
O 2.0869 -0.0255 0.0600
C 0.9729 0.0909 0.9082
H -1.2412 -1.8707 2.2668
H -2.2705 1.1218 2.1776
H -0.8416 1.1715 -0.9065
H -1.3662 -0.3655 -1.5862
H 0.5726 0.7015 -2.8459
H 0.9621 -0.9051 -2.2357
H 2.8263 0.6002 -1.7035
H 1.7170 1.7462 -0.9271
H 0.7705 1.1449 1.1311
H 1.2133 -0.4275 1.8320

**CC(C)[C@@H](C=O)/C=C/c1cccs1, C11H14OS**

Harmonic vibrations (cm^-1): 26, 43, 60, 82, 99, 118, 175, 214, 234, 255, 276, 294, 337, 364, 407, 415, 503, 517, 584, 634, 686, 701, 710, 764, 822, 852, 860, 876, 908, 915, 934, 959, 975, 983, 1030, 1063, 1100, 1115, 1153, 1168, 1202, 1226, 1234, 1268, 1292, 1325, 1332, 1351, 1387, 1397, 1405, 1416, 1425, 1475, 1494, 1499, 1511, 1521, 1563, 1690, 1775, 2923, 3013, 3026, 3029, 3048, 3098, 3104, 3120, 3130, 3134, 3147, 3209, 3226, 3255
Zero-point energy: 139.3 kcal/mol
Entropy at 298.15 K (vibrations below 60 cm^-1 counted as 60): 494.9 J/(mol K)
Rotational constants (GHz): 1.559, 0.301, 0.284

27
C11H14OS
C -1.7172 -0.7861 -1.7509
C -1.6750 0.7206 -1.5270
C -1.9274 1.4548 -2.8391
C -0.3338 1.1409 -0.9184
C -0.2882 2.6118 -0.5430
O -1.2593 3.3051 -0.3662
C -0.0003 0.4013 0.3463
C 1.1467 -0.2575 0.5555
C 1.5116 -0.9711 1.7660
C 2.6370 -1.7344 1.9541
C 2.7060 -2.3204 3.2454
C 1.6316 -1.9905 4.0200
S 0.5360 -0.9690 3.1885
H -0.9186 -1.0932 -2.4303
H -2.6665 -1.0761 -2.2005
H -1.5951 -1.3419 -0.8225
H -2.4573 0.9997 -0.8168
H -1.1516 1.2068 -3.5672
H -2.8851 1.1553 -3.2633
H -1.9430 2.5336 -2.7019
H 0.4728 0.9660 -1.6400
H 0.7281 3.0142 -0.3788
H -0.7545 0.4404 1.1282
H 1.8858 -0.2967 -0.2384
H 3.3825 -1.8683 1.1845
H 3.5105 -2.9547 3.5827
H 1.4243 -2.2904 5.0330